Conformers, computed (isolated molecules, atoms numbered as in the SMILES, hydrogens last, from a machine-learned potential, ±0.1 kcal/mol):

CS(=O)(=O)[C@H]1CO[C@H](CO)C1:

conformer	shape	energy above the lowest (kcal/mol)
1	C1-S2-C5-C6 173°; O7-C8-C9-O10 -58°; C8-C9-O10-H21 55°	0.00
2	C1-S2-C5-C6 62°; O7-C8-C9-O10 -59°; C8-C9-O10-H21 55°	0.36
3	C1-S2-C5-C6 -58°; O7-C8-C9-O10 -58°; C8-C9-O10-H21 67°	1.05
4	C1-S2-C5-C6 -57°; O7-C8-C9-O10 -67°; C8-C9-O10-H21 172°	1.73

CS(=O)(=O)[C@H]1CO[C@H](Cl)C1:

conformer	shape	energy above the lowest (kcal/mol)
1	C1-S2-C5-C6 177°	0.00
2	C1-S2-C5-C6 66°	0.19
3	C1-S2-C5-C6 -56°	0.42

19
CS(=O)(=O)[C@H]1CO[C@H](Cl)C1 conformer 1, 0.00 kcal/mol
C -2.464 0.522 -0.635
S -0.810 0.988 -1.041
O -0.655 0.901 -2.464
O -0.511 2.215 -0.361
C 0.180 -0.306 -0.325
C 1.666 -0.062 -0.667
O 2.359 -0.051 0.585
C 1.590 -0.706 1.516
Cl 1.775 -2.516 1.371
C 0.154 -0.328 1.204
H -3.099 1.292 -1.067
H -2.579 0.502 0.446
H -2.684 -0.443 -1.081
H -0.171 -1.241 -0.758
H 1.843 0.898 -1.144
H 2.052 -0.861 -1.295
H 1.945 -0.461 2.509
H -0.570 -1.020 1.621
H -0.019 0.678 1.587

19
CS(=O)(=O)[C@H]1CO[C@H](Cl)C1 conformer 2, 0.19 kcal/mol
C 2.108 0.520 -1.531
S 0.668 1.236 -0.801
O -0.094 1.863 -1.840
O 1.078 1.991 0.347
C -0.262 -0.174 -0.238
C 0.422 -0.955 0.897
O -0.509 -0.976 1.983
C -1.767 -0.725 1.483
Cl -2.499 -2.236 0.772
C -1.579 0.303 0.387
H 2.695 1.358 -1.902
H 2.669 -0.024 -0.776
H 1.810 -0.124 -2.353
H -0.445 -0.797 -1.112
H 1.322 -0.469 1.264
H 0.644 -1.976 0.590
H -2.423 -0.442 2.296
H -1.440 1.278 0.857
H -2.397 0.350 -0.323

19
CS(=O)(=O)[C@H]1CO[C@H](Cl)C1 conformer 3, 0.42 kcal/mol
C -1.784 0.079 -1.212
S -0.505 1.297 -1.121
O 0.193 1.304 -2.373
O -1.086 2.504 -0.608
C 0.627 0.698 0.123
C -0.066 0.434 1.461
O -0.281 -0.977 1.479
C 0.844 -1.555 0.918
Cl 2.187 -1.663 2.135
C 1.266 -0.652 -0.241
H -2.240 -0.054 -0.235
H -2.505 0.488 -1.916
H -1.381 -0.855 -1.589
H 1.350 1.510 0.186
H -1.028 0.928 1.569
H 0.583 0.719 2.290
H 0.616 -2.581 0.655
H 0.868 -1.039 -1.178
H 2.343 -0.586 -0.341

CS(=O)(=O)[C@H]1CO[C@@H](Cl)C1:

conformer	shape	energy above the lowest (kcal/mol)
1	C1-S2-C5-C6 -64°	0.00
2	C1-S2-C5-C6 174°	1.26
3	C1-S2-C5-C6 63°	1.27
4	C1-S2-C5-C6 -57°	2.27

19
CS(=O)(=O)[C@H]1CO[C@@H](Cl)C1 conformer 1, 0.00 kcal/mol
C 1.652 1.364 0.208
S 1.056 0.608 -1.273
O 2.084 -0.262 -1.768
O 0.520 1.645 -2.105
C -0.303 -0.443 -0.807
C 0.090 -1.612 0.105
O -1.056 -1.816 0.932
C -1.593 -0.577 1.207
Cl -0.690 0.228 2.572
C -1.461 0.249 -0.069
H 2.487 1.976 -0.126
H 0.880 1.986 0.649
H 1.994 0.608 0.907
H -0.625 -0.806 -1.782
H 0.279 -2.532 -0.435
H 0.955 -1.375 0.726
H -2.601 -0.704 1.581
H -2.378 0.160 -0.647
H -1.289 1.303 0.125

19
CS(=O)(=O)[C@H]1CO[C@@H](Cl)C1 conformer 2, 1.26 kcal/mol
C 1.347 -1.209 1.882
S 0.580 -1.450 0.310
O -0.736 -1.971 0.533
O 1.500 -2.151 -0.537
C 0.435 0.200 -0.343
C -0.084 0.146 -1.786
O -0.763 1.389 -1.938
C -1.466 1.612 -0.768
Cl -3.054 0.745 -0.794
C -0.591 1.087 0.379
H 1.425 -2.200 2.323
H 2.334 -0.780 1.739
H 0.716 -0.575 2.499
H 1.437 0.626 -0.317
H 0.703 0.099 -2.530
H -0.780 -0.684 -1.923
H -1.716 2.664 -0.709
H -0.102 1.919 0.880
H -1.184 0.532 1.100

19
CS(=O)(=O)[C@H]1CO[C@@H](Cl)C1 conformer 3, 1.27 kcal/mol
C 1.038 2.204 -1.021
S 1.343 0.823 0.037
O 2.032 -0.178 -0.722
O 1.903 1.312 1.262
C -0.292 0.225 0.407
C -1.074 -0.277 -0.809
O -1.912 -1.295 -0.272
C -1.137 -2.018 0.622
Cl -0.162 -3.270 -0.246
C -0.216 -1.013 1.322
H 0.566 1.859 -1.938
H 0.422 2.930 -0.498
H 2.015 2.628 -1.240
H -0.810 1.046 0.900
H -1.718 0.471 -1.260
H -0.399 -0.701 -1.557
H -1.795 -2.572 1.279
H -0.600 -0.778 2.311
H 0.795 -1.398 1.423

19
CS(=O)(=O)[C@H]1CO[C@@H](Cl)C1 conformer 4, 2.27 kcal/mol
C -1.328 -1.533 -0.353
S 0.257 -1.684 0.406
O 0.062 -1.990 1.793
O 1.068 -2.537 -0.415
C 0.993 -0.054 0.328
C 1.082 0.486 -1.093
O -0.121 1.223 -1.280
C -0.416 1.867 -0.068
Cl -2.183 2.027 0.064
C 0.194 1.024 1.064
H -1.751 -2.535 -0.316
H -1.943 -0.839 0.213
H -1.214 -1.199 -1.380
H 1.974 -0.239 0.767
H 1.952 1.142 -1.191
H 1.131 -0.286 -1.857
H -0.039 2.889 -0.075
H 0.850 1.637 1.678
H -0.568 0.602 1.714

CS(=O)(=O)[C@H]1CO[C@H](N)C1:

conformer	shape	energy above the lowest (kcal/mol)
1	C1-S2-C5-C6 174°; O7-C8-N9-H18 66°	0.00
2	C1-S2-C5-C6 62°; O7-C8-N9-H18 -55°	0.27
3	C1-S2-C5-C6 -59°; O7-C8-N9-H18 -66°	0.31
4	C1-S2-C5-C6 65°; O7-C8-N9-H18 -178°	1.69

CS(=O)(=O)[C@H]1CO[C@@H](N)C1:

conformer	shape	energy above the lowest (kcal/mol)
1	C1-S2-C5-C6 -56°; O7-C8-N9-H18 -62°	0.00
2	C1-S2-C5-C6 169°; O7-C8-N9-H18 57°; hydrogen bond N9-H···O3 2.26 Å	0.45
3	C1-S2-C5-C6 -179°; O7-C8-N9-H18 54°	0.52
4	C1-S2-C5-C6 68°; O7-C8-N9-H18 59°; hydrogen bond N9-H···O4 2.16 Å	1.08
5	C1-S2-C5-C6 62°; O7-C8-N9-H18 -63°	1.36

CS(=O)(=O)[C@H]1CO[C@@H](O)C1:

conformer	shape	energy above the lowest (kcal/mol)
1	C1-S2-C5-C6 61°; O7-C8-O9-H18 83°; hydrogen bond O9-H···O3 1.95 Å	0.00
2	C1-S2-C5-C6 176°; O7-C8-O9-H18 82°; hydrogen bond O9-H···O3 1.96 Å	0.11
3	C1-S2-C5-C6 -65°; O7-C8-O9-H18 -61°	0.94
4	C1-S2-C5-C6 -56°; O7-C8-O9-H18 -65°	2.35
5	C1-S2-C5-C6 177°; O7-C8-O9-H18 -60°	2.36